## Enthalpies of isomers (computed, gas phase, 298.15 K)

### C17H19N3OS (±1.3 kJ/mol)

isomer: enthalpy above the lowest of these (kJ/mol)
C#C[C@]12CC[C@H](CCc3cncc4[nH]cnc34)C[C@H]1SOC2: 0
C#C[C@]12CC[C@@H](CCc3cncc4[nH]cnc34)C[C@H]1SOC2: 19
C#C[C@]12CC[C@H](CCc3cncc4[nH]cnc34)C[C@@H]1SOC2: 22
C#C[C@]12CC[C@@H](CCc3cncc4[nH]cnc34)C[C@@H]1SOC2: 31

### C4H9BrO2Si (±1.5 kJ/mol)

CC(=O)OC[C@H]([SiH3])Br: 0
O=C(CBr)C[C@H](O)[SiH3]: 68

### C11H14O3 (±3 kJ/mol)

O=C(O)[C@H](CCO)Cc1ccccc1: 0
O=CC[C@H](CO)COc1ccccc1: 128
CC(=O)CC[C@H](CC=O)c1ccco1: 134
COCC[C@H](C=O)Oc1ccccc1: 175
COc1ccc(C[C@H](C=O)OC)cc1: 180
COC[C@H](C=O)c1ccc(OC)cc1: 181

### C6H7FO2 (±1.7 kJ/mol)

O=C(O)C[C@H]1C=C(F)C1: 0
O=C(O)CC1=C[C@H]1CF: 106
CC(=O)O[C@H]1C=C1CF: 126
COC(=O)[C@H]1C=C1CF: 149

### C12H14O2 (±1 kJ/mol)

COCC(=O)/C=C/c1ccc(C)cc1: 0
COCC(=O)/C=C\c1ccc(C)cc1: 23

### C10H12BrN (±0.9 kJ/mol)

NCC/C=C/c1cccc(Br)c1: 0
NCC/C=C\c1cccc(Br)c1: 6